**Reaction enthalpies from bond strengths, computed (gas phase, 298.15 K, bond dissociation enthalpies in kJ/mol, ±2 kJ/mol)**

Nc1cccc2cc(Cl)[nH]c12 + Cl -> Nc1ccc(Cl)c2cc(Cl)[nH]c12 + [H][H]; broken C-H in Nc1cccc2cc(Cl)[nH]c12 477.4, Cl-H in Cl 431.1; formed C-Cl in Nc1ccc(Cl)c2cc(Cl)[nH]c12 412.6, H-H in [H][H] 435.4; ΔH 908.5 - 848.0 = 60.5 kJ/mol